# Bond dissociation enthalpy by substituent, calculated (gas phase, 298.15 K, from a machine-learned potential, ±1.9 kJ/mol)

substituent,molecule,product,bond dissociation enthalpy (kJ/mol)
amino,C#CCC(N)C=O,C#CCC(N)[C]=O + [H],371
methoxy,C#CCC(C=O)OC,C#CCC([C]=O)OC + [H],372
fluoromethyl,C#CCC(C=O)CF,C#CCC([C]=O)CF + [H],373
H,C#CCCC=O,C#CCC[C]=O + [H],375
methoxymethyl,C#CCC(C=O)COC,C#CCC([C]=O)COC + [H],375
4-methoxyphenyl,C#CCC(C=O)c1ccc(OC)cc1,C#CCC([C]=O)c1ccc(OC)cc1 + [H],378
4-fluorophenyl,C#CCC(C=O)c1ccc(F)cc1,C#CCC([C]=O)c1ccc(F)cc1 + [H],378